Calculated bond strengths of O=C(Cc1ccccc1)C(=O)C(F)(F)F (isolated molecules, 298.15 K, ±0.03 eV)

bond,radicals formed,bond dissociation enthalpy (eV)
C-C,O=[C]C(=O)C(F)(F)F + [CH2]c1ccccc1 (benzyl radical),2.987
C-C,[CH2]C(=O)C(=O)C(F)(F)F + [c]1ccccc1 (phenyl radical),4.154
C-C,O=[C]Cc1ccccc1 + O=[C]C(F)(F)F,3.212
C-C,O=[C]C(=O)Cc1ccccc1 + F[C](F)F,3.451
C-F,O=C(Cc1ccccc1)C(=O)[C](F)F + [F] (fluorine atom),4.942
C-H,O=C([CH]c1ccccc1)C(=O)C(F)(F)F + [H] (hydrogen atom),3.540
C-H,O=C(Cc1[c]cccc1)C(=O)C(F)(F)F + [H] (hydrogen atom),4.923
C-H,O=C(Cc1c[c]ccc1)C(=O)C(F)(F)F + [H] (hydrogen atom),4.901
C-H,O=C(Cc1cc[c]cc1)C(=O)C(F)(F)F + [H] (hydrogen atom),4.907